Distorted molecules, computed positions (Å) and forces (meV/Å, ±9). Atoms in the order of the SMILES, hydrogens last

**CS/C(Cc1ccco1)=N\O**

Energy above the relaxed shape: 4450 meV

20
positions, forces
C 2.505 0.719 1.239 -4502 28 4308
S 0.717 1.649 1.038 2511 -1594 -389
C 0.388 1.139 -0.625 3443 2845 1994
C -0.908 1.064 -1.020 -7995 -4159 610
C -1.305 -0.367 -0.415 -5278 -358 3463
C -2.362 -0.669 0.558 1375 856 880
C -2.235 -2.115 0.981 897 2863 -4325
C -1.359 -2.563 -0.030 534 -4614 1783
O -0.788 -1.594 -0.697 1624 1734 -2181
N 1.032 1.131 -1.684 6138 1169 -1630
O 2.546 1.658 -1.403 -3851 -828 4027
H 2.392 -0.243 0.831 141 -814 -712
H 3.233 1.343 0.995 2889 2367 -2227
H 2.633 0.686 2.375 -698 -417 -1360
H -1.150 0.945 -2.096 662 801 617
H -1.613 1.795 -0.498 920 -983 -765
H -3.060 0.080 1.141 1704 -1468 -1521
H -2.958 -2.571 1.595 -190 -828 494
H -0.845 -3.719 -0.361 -1859 3818 1345
H 2.859 1.589 -2.234 1535 -417 -4409

**C=C(/C=C/C(F)(F)F)OC**

Energy above the relaxed shape: 1414 meV

17
positions, forces
C -1.116 -1.456 -1.228 2674 7776 -3827
C -0.377 -0.380 -0.637 -2044 -3127 -25
C 0.005 -0.565 0.780 397 1479 837
C 0.642 0.435 1.507 -1841 -1729 -6605
C 0.998 0.245 2.809 2312 1716 6036
F 2.374 0.332 3.075 -1474 -19 -771
F 0.616 -0.867 3.381 -388 -829 -21
F 0.458 1.276 3.592 495 -835 -652
O -0.089 0.817 -1.174 494 -637 -637
C -0.406 0.968 -2.582 2286 1951 1549
H -1.419 -1.316 -2.327 320 -680 2007
H -1.328 -2.240 -0.693 -1079 -4185 2631
H -0.331 -1.508 1.256 415 777 -399
H 0.934 1.304 0.917 23 -20 738
H 0.143 1.907 -2.862 -1426 -422 334
H 0.065 0.277 -3.211 553 -1720 -484
H -1.443 0.908 -2.633 -1720 504 -711